Calculated conformers (isolated molecules, atoms numbered as in the SMILES, hydrogens last, machine-learned potential, ±0.1 kcal/mol)

N[C@H](O)c1ccc([C@H](O)[C@H]2Cc3ccccc32)nc1S[C@H]1CN1

conformer	shape	relative energy (kcal/mol)
1	H24-N1-C2-O3 50°; N1-C2-O3-H27 179°; N1-C2-C4-C5 7°; C6-C7-C8-O9 -145°; C7-C8-O9-H31 -37°; hydrogen bond O9-H···N18 2.13 Å	0.00
2	H24-N1-C2-O3 -50°; N1-C2-O3-H27 174°; N1-C2-C4-C5 17°; C6-C7-C8-O9 -134°; C7-C8-O9-H31 -36°; hydrogen bond O9-H···N18 2.21 Å	3.30
3	H24-N1-C2-O3 54°; N1-C2-O3-H27 52°; N1-C2-C4-C5 -107°; C6-C7-C8-O9 -142°; C7-C8-O9-H31 -34°; hydrogen bond O9-H···N18 2.16 Å	4.49
4	H24-N1-C2-O3 -52°; N1-C2-O3-H27 -178°; N1-C2-C4-C5 39°; C6-C7-C8-O9 -165°; C7-C8-O9-H31 -15°; hydrogen bond O3-H···N23 2.01 Å; hydrogen bond O9-H···N18 1.99 Å	5.19
5	H24-N1-C2-O3 -72°; N1-C2-O3-H27 -32°; N1-C2-C4-C5 104°; C6-C7-C8-O9 -151°; C7-C8-O9-H31 -39°; hydrogen bond O9-H···N18 2.14 Å; hydrogen bond N23-H···N18 2.26 Å	5.76

N[C@H](OC(=O)[C@]12CCCN[C@]1(C(=O)O)[C@H](Br)C2)c1nnc(Br)[nH]1

conformer	shape	relative energy (kcal/mol)
1	H24-N1-C2-O3 -125°; N1-C2-O3-C4 -60°; C2-O3-C4-O5 -13°; O3-C4-C6-C7 -90°; N10-C11-C12-O13 150°; C4 on C6 axial; C17 on C6 equatorial; C12 on C11 axial; C15 on C11 equatorial; hydrogen bond N10-H···O5 2.14 Å; hydrogen bond O14-H···N10 1.91 Å	0.00
2	H24-N1-C2-O3 -70°; N1-C2-O3-C4 83°; C2-O3-C4-O5 -15°; O3-C4-C6-C7 77°; N10-C11-C12-O13 156°; hydrogen bond O14-H···N10 1.80 Å	0.33
3	H24-N1-C2-O3 -69°; N1-C2-O3-C4 154°; C2-O3-C4-O5 -6°; O3-C4-C6-C7 -82°; N10-C11-C12-O13 159°; hydrogen bond O14-H···N10 1.81 Å	0.54
4	H24-N1-C2-O3 -177°; N1-C2-O3-C4 152°; C2-O3-C4-O5 -8°; O3-C4-C6-C7 -86°; N10-C11-C12-O13 150°; C4 on C6 axial; C17 on C6 equatorial; C12 on C11 axial; C15 on C11 equatorial; hydrogen bond N10-H···O5 2.13 Å; hydrogen bond O14-H···N10 1.90 Å	2.95
5	H24-N1-C2-O3 -64°; N1-C2-O3-C4 -59°; C2-O3-C4-O5 -1°; O3-C4-C6-C7 -90°; N10-C11-C12-O13 138°; C4 on C6 axial; C17 on C6 equatorial; C12 on C11 axial; C15 on C11 equatorial; hydrogen bond N1-H···O5 2.29 Å; hydrogen bond N10-H···O5 2.12 Å; hydrogen bond N23-H···O5 2.08 Å	3.31

N[C@H](OC(=O)[C@]12CCCN[C@]1(C(=O)O)[C@@H](Br)C2)c1nnc(Br)[nH]1

conformer	shape	relative energy (kcal/mol)
1	H24-N1-C2-O3 110°; N1-C2-O3-C4 159°; C2-O3-C4-O5 5°; O3-C4-C6-C7 -59°; N10-C11-C12-O13 149°; C4 on C6 axial; C17 on C6 equatorial; C12 on C11 axial; C15 on C11 equatorial; hydrogen bond N1-H···N19 2.26 Å; hydrogen bond N10-H···O5 2.18 Å; hydrogen bond O14-H···N10 1.94 Å; hydrogen bond N23-H···O5 2.09 Å	0.00
2	H24-N1-C2-O3 49°; N1-C2-O3-C4 86°; C2-O3-C4-O5 -5°; O3-C4-C6-C7 -55°; N10-C11-C12-O13 150°; C4 on C6 axial; C17 on C6 equatorial; C12 on C11 axial; C15 on C11 equatorial; hydrogen bond N10-H···O5 2.19 Å; hydrogen bond O14-H···N10 1.93 Å	0.19
3	H24-N1-C2-O3 121°; N1-C2-O3-C4 155°; C2-O3-C4-O5 -9°; O3-C4-C6-C7 -3°; N10-C11-C12-O13 -34°; C4 on C6 axial; C17 on C6 equatorial; C12 on C11 axial; C15 on C11 equatorial; hydrogen bond N1-H···N19 2.28 Å; hydrogen bond N23-H···N10 1.97 Å	2.12
4	H24-N1-C2-O3 -55°; N1-C2-O3-C4 161°; C2-O3-C4-O5 -6°; O3-C4-C6-C7 1°; N10-C11-C12-O13 -25°; hydrogen bond N23-H···O5 2.15 Å	2.73
5	H24-N1-C2-O3 -72°; N1-C2-O3-C4 133°; C2-O3-C4-O5 -7°; O3-C4-C6-C7 146°; N10-C11-C12-O13 -31°; C4 on C6 axial; C17 on C6 equatorial; C12 on C11 axial; C15 on C11 equatorial	6.02